Calculated tautomeric equilibria (isolated molecules, 298.15 K, ±1.9 kJ/mol)

| tautomer A | tautomer B | ΔH (A to B) (kJ/mol) | ΔG (A to B) (kJ/mol) | B at equilibrium (%) |
| --- | --- | --- | --- | --- |
| C=C(C)C(CC1CCC1)N=O | C=C(C)C(CC1CCC1)=NO | -83 | -80 | >99 |
| C=C(C)CC(N=O)C(C)=O | C=C(C)CC(=NO)C(C)=O | -83 | -80 | >99 |
| C=C(C)CC(N=O)C(=C)O | C=C(C)CC(=NO)C(C)=O | -129 | -128 | >99 |
| C=C(C)CC(N=O)=C(C)O | C=C(C)CC(=NO)C(C)=O | -70 | -73 | >99 |
| C=C(C)CC(=NO)C(=C)O | C=C(C)CC(=NO)C(C)=O | -37 | -41 | >99 |